**Geometry and vibrations of C/N=C/C=C\N, C4H8N2 (computed, gas phase, Å, at the energy minimum)**

14
C/N=C/C=C\N C4H8N2
C 0.50 -0.63 -1.34
N -0.47 0.60 0.49
C -1.32 1.71 0.89
N 1.19 -1.56 0.76
H 1.72 -2.24 1.26
H -0.82 1.08 -1.49
H 0.56 -0.70 -2.41
H 0.64 -0.85 1.24
C 1.18 -1.53 -0.59
H -2.15 1.33 1.49
C -0.32 0.42 -0.77
H 1.78 -2.29 -1.07
H -0.75 2.40 1.51
H -1.73 2.25 0.03

Harmonic vibrations (cm^-1): 99, 150, 193, 205, 288, 358, 484, 499, 730, 746, 805, 975, 975, 993, 1064, 1128, 1139, 1169, 1194, 1331, 1391, 1444, 1479, 1490, 1512, 1580, 1645, 1701, 2992, 3014, 3081, 3099, 3186, 3226, 3458, 3737
Zero-point energy: 3.258 eV
Entropy at 298.15 K (vibrations below 60 cm^-1 counted as 60): 342.0 J/(mol K)
Rotational constants (GHz): 7.862, 2.303, 1.801